## Enthalpies of isomers of C12H11NO2, computed (isolated molecules, 298.15 K, ±0.011 eV)

| isomer | relative enthalpy (eV) |
| --- | --- |
| C=C/C=C/C(=C)c1ccc([N+](=O)[O-])cc1 | 0.000 |
| C=C/C=C\C(=C)c1ccc([N+](=O)[O-])cc1 | 0.100 |